# Bond dissociation enthalpies of C=NOC(=O)CC=O (calculated, isolated molecules, 298.15 K, ±0.02 eV)

bond,radicals formed,bond dissociation enthalpy (eV)
N-O,C=[N] + [O]C(=O)CC=O,2.216
C-O,C=N[O] + O=[C]CC=O,3.127
C-C,[CH2]C(=O)ON=C + [CH]=O,3.374
C-C,C=NO[C]=O + [CH2]C=O,3.565
C-H,C=NOC(=O)C[C]=O + [H],3.885
C-H,C=NOC(=O)[CH]C=O + [H],3.946
C-H,[CH]=NOC(=O)CC=O + [H],4.556